Electron affinities of radicals (computed, isolated molecules, 298.15 K, from a machine-learned potential, ±0.4 kcal/mol)

radical: anion, electron affinity (kcal/mol)
- [NH]c1cnnnc1: [NH-]c1cnnnc1, 67.7
- [NH]c1cnnnc1C=O: [NH-]c1cnnnc1C=O, 81.8
- [NH]c1cnns1: [NH-]c1cnns1, 57.4
- [NH]c1cnoc1[N+](=O)[O-]: [NH-]c1cnoc1[N+](=O)[O-], 71.9
- [NH]c1cnon1: [NH-]c1cnon1, 54.3
- [NH]c1cnsc1: [NH-]c1cnsc1, 39.4